Calculated bonds broken and formed (gas phase, 298.15 K, bond dissociation enthalpies in kJ/mol, ±2 kJ/mol):

CC(C)CCCCCF + F (hydrogen fluoride) -> FCCF + CCCC(C)C
Broken: C-C in CC(C)CCCCCF 377.0, F-H in F (hydrogen fluoride) 570.3
Formed: C-F in FCCF 469.0, C-H in CCCC(C)C 424.0
ΔH = 947.3 - 893.0 = 54.3 kJ/mol

Nc1cccc(S(=O)(=O)NCCO)c1 + CCl (chloromethane) -> CO (methanol) + Nc1cccc(S(=O)(=O)NCCCl)c1
Broken: O-C in Nc1cccc(S(=O)(=O)NCCO)c1 403.7, C-Cl in CCl (chloromethane) 349.7
Formed: O-C in CO (methanol) 384.1, C-Cl in Nc1cccc(S(=O)(=O)NCCCl)c1 359.0
ΔH = 753.4 - 743.1 = 10.3 kJ/mol

CC(C)(C)c1ccc(-c2ccc(Cl)cc2)s1 + N (ammonia) -> Nc1ccc(Cl)cc1 + CC(C)(C)c1cccs1 (2-tert-butylthiophene)
Broken: C-C in CC(C)(C)c1ccc(-c2ccc(Cl)cc2)s1 518.9, N-H in N (ammonia) 448.6
Formed: C-N in Nc1ccc(Cl)cc1 437.1, C-H in CC(C)(C)c1cccs1 (2-tert-butylthiophene) 491.2
ΔH = 967.5 - 928.3 = 39.2 kJ/mol

COC(=O)CC(O)CN + ClCl (chlorine) -> Cl (hydrogen chloride) + COC(=O)C(Cl)C(O)CN
Broken: H-C in COC(=O)CC(O)CN 401.1, Cl-Cl in ClCl (chlorine) 242.0
Formed: H-Cl in Cl (hydrogen chloride) 431.1, C-Cl in COC(=O)C(Cl)C(O)CN 320.0
ΔH = 643.1 - 751.1 = -108.0 kJ/mol